Conformers of CN(C)c1nccc(C=O)n1, calculated (isolated molecules, atoms numbered as in the SMILES, hydrogens last, from a machine-learned potential, ±0.1 kcal/mol)

| conformer | shape | ΔE (kcal/mol) |
| --- | --- | --- |
| 1 | C1-N2-C4-N5 -169°; C7-C8-C9-O10 -3° | 0.00 |
| 2 | C1-N2-C4-N5 -12°; C7-C8-C9-O10 179° | 3.25 |